Bond dissociation enthalpy by substituent (calculated, gas phase, 298.15 K, from a machine-learned potential, ±0.5 kcal/mol):

| substituent | molecule | product | bond dissociation enthalpy (kcal/mol) |
| --- | --- | --- | --- |
| dimethylamino | CN(C)c1ccc2nc(S)[nH]c2c1 | CN(C)c1c[c]c2nc(S)[nH]c2c1 + [H] | 114.2 |
| methyl | Cc1ccc2nc(S)[nH]c2c1 | Cc1c[c]c2nc(S)[nH]c2c1 + [H] | 114.4 |
| phenyl | Sc1nc2ccc(-c3ccccc3)cc2[nH]1 | Sc1nc2[c]cc(-c3ccccc3)cc2[nH]1 + [H] | 114.6 |
| mercapto | Sc1ccc2nc(S)[nH]c2c1 | Sc1c[c]c2nc(S)[nH]c2c1 + [H] | 114.6 |
| hydroxymethyl | OCc1ccc2nc(S)[nH]c2c1 | OCc1c[c]c2nc(S)[nH]c2c1 + [H] | 114.6 |
| acetyl | CC(=O)c1ccc2nc(S)[nH]c2c1 | CC(=O)c1c[c]c2nc(S)[nH]c2c1 + [H] | 114.9 |
| chloro | Sc1nc2ccc(Cl)cc2[nH]1 | Sc1nc2[c]cc(Cl)cc2[nH]1 + [H] | 114.9 |
| trifluoromethyl | FC(F)(F)c1ccc2nc(S)[nH]c2c1 | FC(F)(F)c1c[c]c2nc(S)[nH]c2c1 + [H] | 115.3 |

| substituent | molecule | product | bond dissociation enthalpy (kcal/mol) |
| --- | --- | --- | --- |
| methoxy | COc1c[nH]c(C(C)(C)C)n1 | COC1=C[N]C(C(C)(C)C)=N1 + [H] | 81.9 |
| mercapto | CC(C)(C)c1nc(S)c[nH]1 | CC(C)(C)C1=NC(S)=C[N]1 + [H] | 86.0 |
| cyclopropyl | CC(C)(C)c1nc(C2CC2)c[nH]1 | CC(C)(C)C1=NC(C2CC2)=C[N]1 + [H] | 88.2 |
| fluoro | CC(C)(C)c1nc(F)c[nH]1 | CC(C)(C)C1=NC(F)=C[N]1 + [H] | 89.0 |
| ethynyl | C#Cc1c[nH]c(C(C)(C)C)n1 | C#CC1=C[N]C(C(C)(C)C)=N1 + [H] | 90.6 |
| carbamoyl | CC(C)(C)c1nc(C(N)=O)c[nH]1 | CC(C)(C)C1=NC(C(N)=O)=C[N]1 + [H] | 94.7 |
| methylsulfonyl | CC(C)(C)c1nc(S(C)(=O)=O)c[nH]1 | CC(C)(C)C1=NC(S(C)(=O)=O)=C[N]1 + [H] | 97.0 |
| nitro | CC(C)(C)c1nc([N+](=O)[O-])c[nH]1 | CC(C)(C)C1=NC([N+](=O)[O-])=C[N]1 + [H] | 97.7 |